Electron affinities of radicals (calculated, isolated molecules, 298.15 K, from a machine-learned potential, ±0.019 eV)

radical	anion	electron affinity (eV)
[NH]C(CF)CCF	[NH-]C(CF)CCF	1.394